Computed bonds broken and formed (gas phase, 298.15 K, bond dissociation enthalpies in kJ/mol, ±1.8 kJ/mol):

NCN=CCF + C (methane) -> CCN=CCF + N (ammonia)
Broken: C-N in NCN=CCF 320.4, C-H in C (methane) 438.0
Formed: C-C in CCN=CCF 328.0, N-H in N (ammonia) 448.6
ΔH = 758.4 - 776.6 = -18.2 kJ/mol